Conformers, calculated (gas phase, atoms numbered as in the SMILES, hydrogens last, ±0.1 kcal/mol):

CC(=O)O[C@@H]1C(=O)OC[C@H]1CCO

conformer: shape | relative energy (kcal/mol)
1: C1-C2-O4-C5 178°; C2-O4-C5-C6 -167°; C9-C10-C11-C12 180°; C10-C11-C12-O13 54°; C11-C12-O13-H25 -87°; hydrogen bond O13-H···O3 2.03 Å | 0.00
2: C1-C2-O4-C5 178°; C2-O4-C5-C6 -166°; C9-C10-C11-C12 -166°; C10-C11-C12-O13 -66°; C11-C12-O13-H25 81°; hydrogen bond O13-H···O3 1.96 Å | 0.53
3: C1-C2-O4-C5 -176°; C2-O4-C5-C6 52°; C9-C10-C11-C12 -178°; C10-C11-C12-O13 -73°; C11-C12-O13-H25 72° | 1.68
4: C1-C2-O4-C5 178°; C2-O4-C5-C6 -142°; C9-C10-C11-C12 -60°; C10-C11-C12-O13 -57°; C11-C12-O13-H25 -175° | 1.93
5: C1-C2-O4-C5 -174°; C2-O4-C5-C6 52°; C9-C10-C11-C12 -71°; C10-C11-C12-O13 63°; C11-C12-O13-H25 179° | 2.00

O=C1C[C@@H](Br)CCN1CO

1: C7-N8-C9-O10 -89°; N8-C9-O10-H20 -71°; hydrogen bond O10-H···O1 2.28 Å | 0.00
2: C7-N8-C9-O10 88°; N8-C9-O10-H20 69° | 0.01
3: C7-N8-C9-O10 -111°; N8-C9-O10-H20 -68°; hydrogen bond O10-H···O1 2.22 Å | 0.29
4: C7-N8-C9-O10 104°; N8-C9-O10-H20 68°; hydrogen bond O10-H···O1 2.26 Å | 0.60

C#CCCC(=O)O/N=C/Br

1: C2-C3-C4-C5 -180°; C3-C4-C5-O6 0°; C4-C5-O7-N8 0°; C5-O7-N8-C9 -179° | 0.00
2: C2-C3-C4-C5 -180°; C3-C4-C5-O6 0°; C4-C5-O7-N8 -179°; C5-O7-N8-C9 -180° | 0.08
3: C2-C3-C4-C5 -69°; C3-C4-C5-O6 -31°; C4-C5-O7-N8 175°; C5-O7-N8-C9 175° | 0.65
4: C2-C3-C4-C5 -73°; C3-C4-C5-O6 -8°; C4-C5-O7-N8 2°; C5-O7-N8-C9 -179° | 0.86

C#CCCC(=O)O/N=C\Br

1: C2-C3-C4-C5 -180°; C3-C4-C5-O6 -1°; C4-C5-O7-N8 180°; C5-O7-N8-C9 179° | 0.00
2: C2-C3-C4-C5 -69°; C3-C4-C5-O6 -25°; C4-C5-O7-N8 177°; C5-O7-N8-C9 -180° | 0.56
3: C2-C3-C4-C5 -180°; C3-C4-C5-O6 0°; C4-C5-O7-N8 0°; C5-O7-N8-C9 -179° | 0.64
4: C2-C3-C4-C5 -58°; C3-C4-C5-O6 133°; C4-C5-O7-N8 -180°; C5-O7-N8-C9 -177° | 1.01
5: C2-C3-C4-C5 180°; C3-C4-C5-O6 -84°; C4-C5-O7-N8 -177°; C5-O7-N8-C9 -180° | 1.20

CC(C)[C@@H]1C[C@@H](N)[C@@H](F)[C@@H](CO[C@@H]2CCCCO2)N1CO

1: C1-C2-C4-C5 -60°; C5-C6-N7-H33 68°; C8-C10-C11-O12 -165°; C10-C11-O12-C13 -170°; C11-O12-C13-C14 -171°; hydrogen bond O21-H···O12 2.24 Å | 0.00
2: C1-C2-C4-C5 170°; C5-C6-N7-H33 -175°; C8-C10-C11-O12 -161°; C10-C11-O12-C13 -159°; C11-O12-C13-C14 -170°; C2 on C4 axial; N7 on C6 equatorial; F9 on C8 axial; C11 on C10 equatorial; C20 on N19 axial; O12 on C13 axial | 1.40
3: C1-C2-C4-C5 -177°; C5-C6-N7-H33 -178°; C8-C10-C11-O12 -60°; C10-C11-O12-C13 169°; C11-O12-C13-C14 -88°; hydrogen bond O21-H···N7 1.90 Å | 2.90
4: C1-C2-C4-C5 68°; C5-C6-N7-H33 68°; C8-C10-C11-O12 -62°; C10-C11-O12-C13 171°; C11-O12-C13-C14 -88°; hydrogen bond N7-H···O21 2.15 Å | 3.29
5: C1-C2-C4-C5 -60°; C5-C6-N7-H33 -54°; C8-C10-C11-O12 -56°; C10-C11-O12-C13 169°; C11-O12-C13-C14 -173° | 3.35

CC(C)[C@@H]1C[C@@H](N)[C@H](F)[C@@H](CO[C@H]2CCCCO2)N1CO

1: C1-C2-C4-C5 68°; C5-C6-N7-H33 -57°; C8-C10-C11-O12 -151°; C10-C11-O12-C13 -76°; C11-O12-C13-C14 176°; hydrogen bond O21-H···O18 1.95 Å | 0.00
2: C1-C2-C4-C5 -54°; C5-C6-N7-H33 80°; C8-C10-C11-O12 -154°; C10-C11-O12-C13 -78°; C11-O12-C13-C14 177°; hydrogen bond N7-H···O21 2.08 Å | 0.60
3: C1-C2-C4-C5 70°; C5-C6-N7-H33 78°; C8-C10-C11-O12 -173°; C10-C11-O12-C13 178°; C11-O12-C13-C14 173°; hydrogen bond N7-H···O21 2.10 Å | 2.39
4: C1-C2-C4-C5 -52°; C5-C6-N7-H33 178°; C8-C10-C11-O12 -65°; C10-C11-O12-C13 -79°; C11-O12-C13-C14 172° | 3.63